Computed bond strengths of CCc1cccc(C(=O)OCC(F)(F)F)c1 (gas phase, 298.15 K, ±0.6 kcal/mol):

bond,radicals formed,bond dissociation enthalpy (kcal/mol)
C-C,methyl radical ([CH3]) + [CH2]c1cccc(C(=O)OCC(F)(F)F)c1,78.1
C-C,ethyl radical ([CH2]C) + O=C(OCC(F)(F)F)c1c[c]ccc1,103.0
C-C,CCc1c[c]ccc1 + O=[C]OCC(F)(F)F,109.7
C-O,CCc1cccc([C]=O)c1 + [O]CC(F)(F)F,100.4
C-O,CCc1cccc(C([O])=O)c1 + [CH2]C(F)(F)F,87.8
C-C,[CH2]OC(=O)c1cccc(CC)c1 + F[C](F)F,96.3
C-F,CCc1cccc(C(=O)OC[C](F)F)c1 + fluorine atom ([F]),126.9
C-H,[CH2]Cc1cccc(C(=O)OCC(F)(F)F)c1 + hydrogen atom ([H]),101.9
C-H,C[CH]c1cccc(C(=O)OCC(F)(F)F)c1 + hydrogen atom ([H]),88.1
C-H,CCc1[c]ccc(C(=O)OCC(F)(F)F)c1 + hydrogen atom ([H]),112.7
C-H,CCc1c[c]cc(C(=O)OCC(F)(F)F)c1 + hydrogen atom ([H]),113.0
C-H,CCc1cc[c]c(C(=O)OCC(F)(F)F)c1 + hydrogen atom ([H]),114.3
C-H,CCc1cccc(C(=O)O[CH]C(F)(F)F)c1 + hydrogen atom ([H]),99.5
C-H,CCc1[c]c(C(=O)OCC(F)(F)F)ccc1 + hydrogen atom ([H]),113.8